# Calculated reaction enthalpies from bond strengths (gas phase, 298.15 K, bond dissociation enthalpies in kcal/mol, machine-learned potential, ±0.7 kcal/mol)

CC(=O)c1cccc(C=CCS(C)(=O)=O)c1 + ClCl -> Cl + CC(=O)c1cccc(C=CC(Cl)S(C)(=O)=O)c1: ΔH -24.7 kcal/mol
  broken: H-C in CC(=O)c1cccc(C=CCS(C)(=O)=O)c1 83.4, Cl-Cl in ClCl 57.8
  formed: H-Cl in Cl 103.0, C-Cl in CC(=O)c1cccc(C=CC(Cl)S(C)(=O)=O)c1 62.9